Electron affinities of radicals, calculated (gas phase, 298.15 K, machine-learned potential, ±2 kJ/mol)

| radical | anion | electron affinity (kJ/mol) |
| --- | --- | --- |
| CC#CC=C(C)B([O])O | CC#CC=C(C)B([O-])O | 307.3 |
| C=Cc1ccc(C[NH])s1 | C=Cc1ccc(C[NH-])s1 | 116.6 |